Vibrations (calculated, gas phase, harmonic)

CC(=O)OCOc1cccc(F)c1, C9H9FO3:

Frequencies (harmonic, cm-1): 35, 45, 57, 89, 115, 166, 238, 244, 302, 356, 435, 462, 468, 522, 528, 583, 615, 621, 693, 696, 737, 788, 848, 864, 891, 963, 987, 1001, 1019, 1058, 1073, 1086, 1106, 1162, 1175, 1206, 1248, 1298, 1308, 1341, 1360, 1408, 1449, 1480, 1486, 1487, 1515, 1532, 1647, 1664, 1825, 3066, 3089, 3142, 3178, 3184, 3198, 3218, 3226, 3235
Zero-point energy: 441.5 kJ/mol
Entropy at 298.15 K (vibrations below 60 cm^-1 counted as 60): 458.0 J/(mol K)
Rotational constants (GHz): 1.512, 0.432, 0.371

C=C[C@@H]1O[C@@](Br)(OC)[C@]1(S)Cl, C6H8BrClO2S:

Frequencies (harmonic, cm-1): 53, 76, 98, 125, 135, 171, 175, 214, 233, 258, 302, 308, 331, 363, 390, 413, 455, 588, 637, 710, 830, 858, 928, 945, 960, 976, 1004, 1017, 1065, 1098, 1105, 1184, 1198, 1225, 1263, 1289, 1314, 1340, 1469, 1480, 1500, 1516, 1692, 2694, 3053, 3103, 3137, 3148, 3177, 3189, 3245
Zero-point energy: 347.1 kJ/mol
Entropy at 298.15 K (vibrations below 60 cm^-1 counted as 60): 472.9 J/(mol K)
Rotational constants (GHz): 0.718, 0.563, 0.468

C=C[C@@H]1O[C@](Br)(OC)[C@@]1(S)Cl, C6H8BrClO2S:

Frequencies (harmonic, cm-1): 53, 67, 95, 126, 133, 168, 174, 220, 236, 257, 284, 313, 331, 357, 374, 451, 489, 585, 643, 714, 759, 887, 912, 940, 966, 976, 1004, 1021, 1081, 1103, 1112, 1184, 1206, 1233, 1267, 1288, 1312, 1362, 1473, 1484, 1500, 1516, 1692, 2694, 3055, 3069, 3139, 3150, 3181, 3193, 3246
Zero-point energy: 347.4 kJ/mol
Entropy at 298.15 K (vibrations below 60 cm^-1 counted as 60): 474.4 J/(mol K)
Rotational constants (GHz): 0.801, 0.481, 0.455